## Bond dissociation enthalpies, calculated (isolated molecules, 298.15 K, machine-learned potential, ±0.5 kcal/mol)

### C#CN(NC(C)=O)C(=O)O

bond: radicals formed | bond dissociation enthalpy (kcal/mol)
N-N: C#C[N]C(=O)O + CC([NH])=O | 62.1
C-N: C#C[N]NC(C)=O + O=[C]O | 67.0
C-N: C#CN([NH])C(=O)O + C[C]=O | 77.2
C-C: C#CN(N[C]=O)C(=O)O + [CH3] | 90.5
C-N: [C]#C + CC(=O)N[N]C(=O)O | 93.8
N-H: C#CN([N]C(C)=O)C(=O)O + [H] | 94.5
C-H: C#CN(NC([CH2])=O)C(=O)O + [H] | 99.1
C-O: C#CN([C]=O)NC(C)=O + [OH] | 109.8
O-H: C#CN(NC(C)=O)C([O])=O + [H] | 110.2
C-H: [C]#CN(NC(C)=O)C(=O)O + [H] | 122.6

### C#CN(S)C(=O)O

N-S: C#C[N]C(=O)O + [SH] | 50.2
C-N: C#C[N]S + O=[C]O | 66.4
S-H: C#CN([S])C(=O)O + [H] | 73.2
C-N: [C]#C + O=C(O)[N]S | 96.0
O-H: C#CN(S)C([O])=O + [H] | 105.9
C-O: C#CN(S)[C]=O + [OH] | 107.3
C-H: [C]#CN(S)C(=O)O + [H] | 119.7

### C=C(C)N(C(=O)O)N(C)C

N-N: C=C(C)[N]C(=O)O + C[N]C | 51.2
C-N: C=C(C)N([N]C)C(=O)O + [CH3] | 63.7
C-N: C=C(C)[N]N(C)C + O=[C]O | 71.5
C-N: C=[C]C + CN(C)[N]C(=O)O | 75.5
C-H: [CH2]C(=C)N(C(=O)O)N(C)C + [H] | 88.7
C-H: [CH2]N(C)N(C(=C)C)C(=O)O + [H] | 93.4
C-C: C=[C]N(C(=O)O)N(C)C + [CH3] | 95.0
C-O: C=C(C)N([C]=O)N(C)C + [OH] | 100.5
O-H: C=C(C)N(C([O])=O)N(C)C + [H] | 103.5
C-H: [CH]=C(C)N(C(=O)O)N(C)C + [H] | 110.6

### C=C(C)N(Cc1ccccc1)C(=O)O

C-N: C=C(C)[N]C(=O)O + [CH2]c1ccccc1 | 65.6
C-N: C=C(C)[N]Cc1ccccc1 + O=[C]O | 83.9
C-H: C=C(C)N([CH]c1ccccc1)C(=O)O + [H] | 86.6
C-H: [CH2]C(=C)N(Cc1ccccc1)C(=O)O + [H] | 89.9
C-C: [CH2]N(C(=C)C)C(=O)O + [c]1ccccc1 | 97.0
C-C: C=[C]N(Cc1ccccc1)C(=O)O + [CH3] | 97.5
C-N: C=[C]C + O=C(O)[N]Cc1ccccc1 | 101.8
C-O: C=C(C)N([C]=O)Cc1ccccc1 + [OH] | 103.9
O-H: C=C(C)N(Cc1ccccc1)C([O])=O + [H] | 107.3
C-H: C=C(C)N(Cc1[c]cccc1)C(=O)O + [H] | 112.5
C-H: C=C(C)N(Cc1c[c]ccc1)C(=O)O + [H] | 112.6
C-H: C=C(C)N(Cc1cc[c]cc1)C(=O)O + [H] | 113.0
C-H: [CH]=C(C)N(Cc1ccccc1)C(=O)O + [H] | 113.3

### C=CCN(C(=O)O)c1cccs1

C-N: [CH2]C=C + O=C(O)[N]c1cccs1 | 54.3
C-N: C=CC[N]c1cccs1 + O=[C]O | 77.5
C-H: C=C[CH]N(C(=O)O)c1cccs1 + [H] | 85.0
C-C: [CH]=C + [CH2]N(C(=O)O)c1cccs1 | 96.1
C-O: C=CCN([C]=O)c1cccs1 + [OH] | 107.5
C-N: C=CC[N]C(=O)O + [c]1cccs1 | 108.1
O-H: C=CCN(C([O])=O)c1cccs1 + [H] | 108.2
C-H: C=[C]CN(C(=O)O)c1cccs1 + [H] | 109.2
C-H: [CH]=CCN(C(=O)O)c1cccs1 + [H] | 111.8
C-H: C=CCN(C(=O)O)c1c[c]cs1 + [H] | 115.2
C-H: C=CCN(C(=O)O)c1[c]ccs1 + [H] | 115.4
C-H: C=CCN(C(=O)O)c1cc[c]s1 + [H] | 117.5

### C=CCNC(=O)O

C-H: C=C[CH]NC(=O)O + [H] | 79.6
C-N: [CH2]C=C + [NH]C(=O)O | 82.0
C-C: [CH]=C + [CH2]NC(=O)O | 94.3
C-N: C=CC[NH] + O=[C]O | 101.8
N-H: C=CC[N]C(=O)O + [H] | 108.7
C-O: C=CCN[C]=O + [OH] | 109.1
C-H: C=[C]CNC(=O)O + [H] | 109.2
O-H: C=CCNC([O])=O + [H] | 110.1
C-H: [CH]=CCNC(=O)O + [H] | 111.7